Bonds broken and formed (calculated, gas phase, 298.15 K, bond dissociation enthalpies in kcal/mol, ±0.5 kcal/mol):

CN(C)CC(=O)OC[N+](=O)[O-] + ammonia (N) -> CN(C)N + CC(=O)OC[N+](=O)[O-]: ΔH 20.6 kcal/mol
  broken: N-C in CN(C)CC(=O)OC[N+](=O)[O-] 74.6, N-H in ammonia (N) 107.2
  formed: N-N in CN(C)N 62.4, C-H in CC(=O)OC[N+](=O)[O-] 98.8